Computed positions (Å), relaxed positions (Å), forces (eV/Å, ±0.009) and work on the way back, half of force times distance (eV), distorted molecules. Atoms in the order of the SMILES, hydrogens last

C=C[C@@H]1C(=O)N[C@H]1[Si](C)(C)C:

{"atoms": ["C", "C", "C", "C", "O", "N", "C", "Si", "C", "C", "C", "H", "H", "H", "H", "H", "H", "H", "H", "H", "H", "H", "H", "H", "H", "H"],
 "positions": [[-2.32, 2.8, 0.69], [-1.03, 2.47, 0.72], [-0.51, 1.11, 1.02], [0.52, 0.96, 2.15], [0.5, 1.1, 3.33], [1.53, 0.67, 1.27], [0.69, 0.63, 0.07], [0.41, -1.05, -0.75], [2.05, -1.58, -1.48], [-0.91, -0.86, -2.02], [-0.15, -2.28, 0.59], [-2.64, 3.81, 0.49], [-3.08, 2.05, 0.8], [-0.25, 3.29, 0.6], [-1.31, 0.42, 1.1], [2.46, 0.31, 1.44], [0.94, 1.41, -0.67], [2.81, -1.67, -0.75], [2.36, -0.89, -2.26], [1.95, -2.59, -1.96], [-1.1, -1.78, -2.57], [-1.82, -0.51, -1.64], [-0.62, -0.12, -2.83], [-0.19, -3.31, 0.11], [-1.1, -2.03, 1.0], [0.64, -2.33, 1.35]],
 "relaxed_positions": [[-2.3, 2.8, 0.67], [-1.01, 2.49, 0.75], [-0.49, 1.12, 1.01], [0.54, 0.99, 2.15], [0.51, 1.12, 3.35], [1.53, 0.66, 1.28], [0.66, 0.63, 0.08], [0.42, -1.06, -0.74], [2.04, -1.6, -1.49], [-0.89, -0.86, -2.05], [-0.12, -2.28, 0.57], [-2.63, 3.81, 0.49], [-3.07, 2.04, 0.8], [-0.26, 3.27, 0.63], [-1.31, 0.41, 1.13], [2.45, 0.29, 1.45], [0.95, 1.4, -0.65], [2.82, -1.68, -0.73], [2.38, -0.89, -2.25], [1.94, -2.57, -1.97], [-1.08, -1.81, -2.56], [-1.83, -0.52, -1.62], [-0.59, -0.14, -2.81], [-0.21, -3.28, 0.14], [-1.08, -2.02, 1.0], [0.61, -2.33, 1.38]],
 "forces": [[-0.01, -0.13, -0.2], [1.24, 1.39, 0.24], [1.06, 0.2, -0.79], [0.43, 0.31, -1.63], [-0.11, 0.01, 1.62], [0.17, -0.08, 0.4], [-1.04, 0.05, -0.12], [0.15, -0.05, 0.75], [-1.1, -1.43, -1.12], [1.26, 0.43, -2.16], [1.42, -0.88, -1.29], [0.02, 0.14, -0.01], [-0.2, -0.15, 0.1], [-0.94, -1.09, 0.11], [-0.7, -0.71, 0.1], [-0.17, 0.06, -0.02], [0.09, -0.09, 0.17], [0.74, 0.06, 0.7], [0.18, 0.23, -0.15], [0.07, 1.01, 0.45], [0.01, -0.16, 0.16], [-1.3, 0.43, 0.76], [-0.11, -0.66, 0.92], [-0.15, 1.04, 0.56], [-0.6, 0.05, 0.41], [-0.41, 0.02, 0.03]],
 "work": [[0.0], [0.03], [0.02], [0.01], [0.02], [0.0], [0.01], [0.0], [0.03], [0.04], [0.03], [0.0], [0.0], [0.02], [0.01], [0.0], [0.0], [0.01], [0.0], [0.01], [0.0], [0.01], [0.01], [0.03], [-0.01], [0.01]]}

Sum of the work: 0.30 eV. Energy above the relaxed shape: 0.30 eV

N#C[C@@H](N)CCC(=O)O:

{"atoms": ["N", "C", "C", "N", "C", "C", "C", "O", "O", "H", "H", "H", "H", "H", "H", "H", "H"],
 "positions": [[3.03, -1.3, 1.66], [2.26, -0.83, 1.07], [1.19, -0.04, 0.43], [1.67, 0.75, -0.68], [0.13, -1.03, 0.05], [-1.0, -0.29, -0.68], [-1.88, 0.63, 0.2], [-1.67, 0.54, 1.43], [-2.92, 1.21, -0.45], [0.58, 0.6, 1.18], [2.37, 1.44, -0.25], [2.34, 0.27, -1.28], [0.59, -1.73, -0.77], [-0.35, -1.54, 0.76], [-0.67, 0.46, -1.63], [-1.65, -0.84, -1.23], [-3.34, 1.78, 0.33]],
 "relaxed_positions": [[3.0, -1.4, 1.7], [2.17, -0.79, 1.17], [1.14, -0.02, 0.44], [1.69, 0.77, -0.65], [0.06, -0.98, -0.07], [-1.08, -0.25, -0.76], [-1.92, 0.56, 0.2], [-1.75, 0.63, 1.39], [-2.9, 1.21, -0.44], [0.68, 0.66, 1.16], [2.3, 1.49, -0.3], [2.25, 0.18, -1.26], [0.52, -1.67, -0.78], [-0.31, -1.57, 0.76], [-0.71, 0.42, -1.53], [-1.75, -0.96, -1.25], [-3.39, 1.7, 0.23]],
 "forces": [[8.62, -5.52, 6.19], [-8.57, 6.18, -5.43], [-0.72, -0.13, 1.59], [2.16, 2.23, 0.93], [0.43, 0.91, -6.41], [1.32, 5.32, -1.72], [1.79, -3.41, 1.69], [-1.44, 1.72, -2.43], [-0.18, 1.89, 3.57], [1.83, -0.57, -0.9], [-1.73, -0.98, -0.81], [-0.59, -0.69, 0.09], [-0.88, 0.84, 1.62], [-0.78, -1.91, 2.99], [-0.13, -1.87, 2.62], [-1.96, -2.41, -1.19], [0.83, -1.58, -2.41]],
 "work": [[0.27], [0.24], [0.02], [0.06], [0.39], [0.12], [0.08], [0.18], [0.02], [0.08], [0.06], [0.06], [0.05], [0.01], [0.17], [0.25], [0.16]]}

Sum of the work: 2.24 eV. Energy above the relaxed shape: 2.32 eV

N=C(CCl)OCc1ccc(F)cc1:

{"atoms": ["N", "C", "C", "Cl", "O", "C", "C", "C", "C", "C", "F", "C", "C", "H", "H", "H", "H", "H", "H", "H", "H", "H"],
 "positions": [[-1.6, 1.49, -0.99], [-2.08, 0.81, -0.03], [-3.01, 1.46, 0.95], [-2.22, 1.57, 2.55], [-1.9, -0.49, 0.28], [-0.98, -1.23, -0.52], [0.45, -0.82, -0.3], [0.88, -0.41, 0.96], [2.21, -0.06, 1.18], [3.09, -0.14, 0.12], [4.38, 0.19, 0.33], [2.7, -0.54, -1.14], [1.37, -0.87, -1.35], [-0.96, 0.95, -1.57], [-3.91, 0.87, 1.08], [-3.24, 2.46, 0.62], [-1.14, -2.26, -0.22], [-1.27, -1.13, -1.69], [0.17, -0.34, 1.77], [2.56, 0.26, 2.15], [3.43, -0.58, -1.94], [1.04, -1.18, -2.33]],
 "relaxed_positions": [[-1.6, 1.49, -0.99], [-2.08, 0.81, -0.03], [-3.01, 1.46, 0.95], [-2.22, 1.57, 2.55], [-1.9, -0.49, 0.28], [-0.98, -1.23, -0.52], [0.45, -0.82, -0.3], [0.88, -0.41, 0.96], [2.21, -0.06, 1.18], [3.09, -0.14, 0.12], [4.38, 0.19, 0.33], [2.7, -0.54, -1.14], [1.37, -0.87, -1.35], [-0.96, 0.95, -1.57], [-3.91, 0.87, 1.08], [-3.24, 2.46, 0.62], [-1.14, -2.26, -0.22], [-1.25, -1.14, -1.58], [0.17, -0.34, 1.77], [2.56, 0.26, 2.15], [3.43, -0.58, -1.94], [1.04, -1.18, -2.33]],
 "forces": [[0.0, -0.01, 0.0], [0.0, 0.09, 0.01], [0.02, -0.02, -0.01], [0.0, 0.0, 0.0], [0.09, -0.11, -0.16], [-0.63, 0.24, -2.11], [-0.05, 0.03, -0.09], [-0.04, 0.01, 0.0], [0.01, -0.01, -0.02], [0.0, 0.0, -0.01], [0.0, 0.0, 0.0], [0.01, -0.01, 0.02], [0.04, -0.01, -0.03], [-0.01, 0.0, 0.01], [-0.01, -0.01, 0.01], [-0.01, 0.01, -0.01], [-0.04, 0.02, -0.1], [0.63, -0.23, 2.45], [0.0, 0.0, 0.0], [0.0, 0.01, 0.02], [0.0, 0.0, 0.0], [-0.01, 0.01, 0.01]],
 "work": [[0.0], [0.0], [0.0], [0.0], [0.0], [0.0], [0.0], [0.0], [0.0], [0.0], [0.0], [0.0], [0.0], [0.0], [0.0], [0.0], [0.0], [0.14], [0.0], [0.0], [0.0], [0.0]]}

Sum of the work: 0.14 eV. Energy above the relaxed shape: 0.15 eV

C=CCC(=O)/C=C/[C@@H](O)c1ccc(OC)cc1:

{"atoms": ["C", "C", "C", "C", "O", "C", "C", "C", "O", "C", "C", "C", "C", "O", "C", "C", "C", "H", "H", "H", "H", "H", "H", "H", "H", "H", "H", "H", "H", "H", "H", "H", "H"],
 "positions": [[2.88, 1.44, 3.86], [3.05, 0.19, 3.53], [2.18, -0.98, 4.07], [1.37, -1.57, 2.87], [1.72, -2.65, 2.41], [0.31, -0.73, 2.37], [-0.5, -1.17, 1.38], [-1.57, -0.39, 0.78], [-1.82, 0.79, 1.54], [-1.33, -0.06, -0.68], [-0.23, 0.78, -1.02], [0.03, 1.12, -2.33], [-0.76, 0.57, -3.34], [-0.43, 0.94, -4.58], [-1.23, 0.47, -5.69], [-1.85, -0.2, -3.05], [-2.14, -0.54, -1.76], [3.5, 2.19, 3.44], [2.13, 1.73, 4.51], [3.82, -0.13, 2.85], [1.5, -0.55, 4.8], [2.78, -1.77, 4.47], [0.09, 0.21, 2.85], [-0.27, -2.11, 0.89], [-2.51, -1.03, 0.77], [-2.42, 1.38, 1.0], [0.38, 1.18, -0.24], [0.86, 1.75, -2.62], [-1.2, -0.65, -5.74], [-0.78, 0.85, -6.59], [-2.23, 0.8, -5.64], [-2.47, -0.64, -3.83], [-2.91, -1.18, -1.46]],
 "relaxed_positions": [[2.88, 1.44, 3.86], [3.05, 0.16, 3.53], [2.19, -0.96, 4.04], [1.4, -1.56, 2.89], [1.68, -2.64, 2.42], [0.28, -0.73, 2.37], [-0.47, -1.16, 1.36], [-1.6, -0.39, 0.76], [-1.83, 0.78, 1.53], [-1.31, -0.06, -0.69], [-0.23, 0.76, -1.02], [0.04, 1.09, -2.33], [-0.77, 0.59, -3.36], [-0.43, 0.96, -4.61], [-1.22, 0.46, -5.67], [-1.85, -0.24, -3.05], [-2.11, -0.55, -1.71], [3.52, 2.22, 3.46], [2.11, 1.75, 4.55], [3.84, -0.11, 2.84], [1.51, -0.58, 4.8], [2.8, -1.75, 4.47], [0.09, 0.23, 2.84], [-0.25, -2.12, 0.91], [-2.49, -1.03, 0.78], [-2.4, 1.35, 1.03], [0.4, 1.15, -0.23], [0.87, 1.72, -2.6], [-1.19, -0.63, -5.71], [-0.79, 0.86, -6.58], [-2.26, 0.79, -5.58], [-2.49, -0.63, -3.82], [-2.95, -1.18, -1.48]],
 "forces": [[0.98, 0.09, -0.95], [-0.47, -2.43, 0.24], [-0.64, 1.6, -1.46], [2.29, -0.93, 1.23], [-0.65, 0.74, 0.0], [-1.66, -0.05, -0.85], [1.28, 0.03, 0.23], [-2.28, -0.23, -0.68], [-0.9, 1.06, -0.82], [0.56, 0.38, -1.69], [-0.99, -0.48, 0.22], [0.05, -0.45, -0.11], [0.19, 0.89, 0.21], [0.0, 0.18, -1.83], [1.45, -1.23, 0.45], [-1.24, -1.33, -0.98], [2.29, 1.3, 2.86], [0.35, 0.56, -0.18], [-1.51, 0.68, 1.39], [0.26, 0.1, -0.21], [0.01, -0.25, 0.14], [0.41, -0.53, 0.37], [0.16, 0.16, 0.06], [-0.04, -0.03, 0.16], [0.83, 0.44, 0.19], [1.11, -1.12, 0.94], [0.24, 0.07, 0.35], [0.0, 0.06, 0.1], [-0.11, 0.84, 0.1], [0.25, 0.15, 0.02], [-1.06, 0.35, 0.32], [0.33, 0.39, 0.24], [-1.48, -1.01, -0.05]],
 "work": [[0.0], [0.04], [0.03], [0.04], [0.02], [0.02], [0.02], [0.04], [0.0], [0.01], [0.0], [0.01], [0.01], [0.03], [0.02], [0.03], [0.1], [0.01], [0.05], [0.0], [0.0], [0.0], [0.0], [0.0], [0.01], [0.04], [0.0], [0.0], [0.01], [0.0], [0.02], [0.0], [0.03]]}

Sum of the work: 0.61 eV. Energy above the relaxed shape: 0.60 eV

C[Si](C)(C)C/C=C/C#N:

{"atoms": ["C", "Si", "C", "C", "C", "C", "C", "C", "N", "H", "H", "H", "H", "H", "H", "H", "H", "H", "H", "H", "H", "H"],
 "positions": [[2.65, -0.56, 0.39], [0.8, -0.54, 0.11], [-0.11, -0.91, 1.7], [0.32, -1.77, -1.21], [0.32, 1.2, -0.46], [-1.12, 1.3, -0.8], [-2.05, 1.83, 0.0], [-3.43, 1.84, -0.35], [-4.56, 1.86, -0.63], [2.94, 0.17, 1.15], [3.19, -0.33, -0.53], [2.98, -1.54, 0.73], [0.16, -0.19, 2.48], [0.14, -1.91, 2.07], [-1.19, -0.86, 1.56], [-0.86, -1.76, -1.41], [0.83, -1.55, -2.15], [0.6, -2.78, -0.91], [0.93, 1.44, -1.33], [0.58, 1.91, 0.33], [-1.44, 0.87, -1.74], [-1.79, 2.28, 0.96]],
 "relaxed_positions": [[2.65, -0.56, 0.39], [0.8, -0.54, 0.11], [-0.11, -0.91, 1.7], [0.32, -1.77, -1.21], [0.32, 1.2, -0.46], [-1.12, 1.3, -0.8], [-2.05, 1.83, 0.0], [-3.43, 1.84, -0.35], [-4.56, 1.86, -0.63], [2.94, 0.17, 1.15], [3.19, -0.33, -0.53], [2.98, -1.54, 0.73], [0.16, -0.19, 2.48], [0.14, -1.91, 2.07], [-1.19, -0.86, 1.56], [-0.75, -1.76, -1.39], [0.83, -1.55, -2.15], [0.6, -2.78, -0.91], [0.93, 1.44, -1.33], [0.58, 1.91, 0.33], [-1.44, 0.87, -1.74], [-1.79, 2.28, 0.96]],
 "forces": [[-0.01, -0.03, -0.02], [-0.08, 0.03, 0.02], [0.0, 0.01, 0.03], [-2.34, 0.01, -0.38], [0.01, 0.01, -0.01], [0.0, 0.0, -0.02], [-0.01, 0.0, 0.0], [0.0, 0.0, 0.0], [0.0, 0.0, 0.0], [0.0, 0.01, 0.01], [0.0, 0.0, 0.0], [0.0, 0.0, 0.0], [0.0, -0.02, -0.02], [0.0, 0.01, -0.01], [0.01, 0.0, 0.0], [2.6, -0.03, 0.43], [-0.1, 0.0, -0.03], [-0.1, 0.0, -0.02], [-0.01, 0.0, 0.01], [0.0, -0.01, 0.0], [0.0, 0.0, 0.01], [0.0, 0.01, 0.01]],
 "work": [[0.0], [0.0], [0.0], [0.0], [0.0], [0.0], [0.0], [0.0], [0.0], [0.0], [0.0], [0.0], [0.0], [0.0], [0.0], [0.15], [0.0], [0.0], [0.0], [0.0], [0.0], [0.0]]}

Sum of the work: 0.15 eV. Energy above the relaxed shape: 0.16 eV